Computed reaction enthalpies from bond strengths (gas phase, 298.15 K, bond dissociation enthalpies in kJ/mol, machine-learned potential, ±2 kJ/mol)

CN(C)N1CCC(C=O)CC1 + Cl (hydrogen chloride) → O=CC1CCN(Cl)CC1 + CNC (dimethylamine): ΔH 33.3 kJ/mol
  broken: N-N in CN(C)N1CCC(C=O)CC1 243.6, Cl-H in Cl (hydrogen chloride) 431.1
  formed: N-Cl in O=CC1CCN(Cl)CC1 248.8, N-H in CNC (dimethylamine) 392.6